Conformers, calculated (gas phase, atoms numbered as in the SMILES, hydrogens last, machine-learned potential, ±0.1 kcal/mol):

CC/C(C)=C/C(N)=O:

conformer: shape | energy above the lowest (kcal/mol)
1: C1-C2-C3-C4 -61°; C3-C5-C6-N7 -169°; C5-C6-N7-H18 172° | 0.00
2: C1-C2-C3-C4 -176°; C3-C5-C6-N7 -170°; C5-C6-N7-H18 14° | 0.02
3: C1-C2-C3-C4 176°; C3-C5-C6-N7 -45°; C5-C6-N7-H18 -169° | 1.89
4: C1-C2-C3-C4 61°; C3-C5-C6-N7 -39°; C5-C6-N7-H18 -20° | 1.95
5: C1-C2-C3-C4 -76°; C3-C5-C6-N7 -39°; C5-C6-N7-H18 -20° | 2.10

C#C/C=C/CC(C)(C)C:

1: C3-C4-C5-C6 115°; C4-C5-C6-C7 59° | 0.00
2: C3-C4-C5-C6 0°; C4-C5-C6-C7 63° | 3.78